Computed heats of reaction (isolated molecules, 298.15 K, machine-learned potential, ±3 kJ/mol):

reaction	heat of reaction (kJ/mol)
NC1CC1C=C[N+](=O)[O-] + 3 [H][H] -> NC=CC1CC1N + 2 O	-447
NC1CC1C=C[N+](=O)[O-] + BrBr -> NC1CC1C(Br)C(Br)[N+](=O)[O-]	-90
NC1CC1C=C[N+](=O)[O-] + Br -> NC1CC1CC(Br)[N+](=O)[O-]	-51
NC1CC1C=C[N+](=O)[O-] + ClCl -> NC1CC1(Cl)C=C[N+](=O)[O-] + Cl	-106
NC1CC1C=C[N+](=O)[O-] + Cl -> NC1CC1C(Cl)C[N+](=O)[O-]	-58
NC1CC1C=C[N+](=O)[O-] + C=CC=C -> NC1CC1C1CC=CCC1[N+](=O)[O-]	-178
NC1CC1C=C[N+](=O)[O-] + Br -> NC1CC1C(Br)C[N+](=O)[O-]	-69
NC1CC1C=C[N+](=O)[O-] + [H][H] -> CC(N)CC=C[N+](=O)[O-]	-148